## Calculated reaction enthalpies from bond strengths (isolated molecules, 298.15 K, bond dissociation enthalpies in kcal/mol, ±0.5 kcal/mol)

CCC([SiH3])Cl + O → OCC([SiH3])Cl + C: ΔH 8.5 kcal/mol
  broken: C-C in CCC([SiH3])Cl 88.5, O-H in O 118.6
  formed: C-O in OCC([SiH3])Cl 93.9, C-H in C 104.7

CCc1ccnc(N)n1 + OO → CC(O)c1ccnc(N)n1 + O: ΔH -65.8 kcal/mol
  broken: C-H in CCc1ccnc(N)n1 88.4, O-O in OO 50.1
  formed: C-O in CC(O)c1ccnc(N)n1 85.7, H-O in O 118.6